# Bonds broken and formed, computed (isolated molecules, 298.15 K, bond dissociation enthalpies in kJ/mol, ±2 kJ/mol)

CSSCc1ccc(F)cc1 + hydrogen chloride, Cl → CSSC(Cl)c1ccc(F)cc1 + hydrogen, [H][H]; broken C-H in CSSCc1ccc(F)cc1 362.6, Cl-H in hydrogen chloride, Cl 431.1; formed C-Cl in CSSC(Cl)c1ccc(F)cc1 287.3, H-H in hydrogen, [H][H] 435.4; ΔH 793.7 - 722.7 = 71.0 kJ/mol